Computed proton affinities (gas phase, 298.15 K, ±0.02 eV):

**CS(=O)(=O)COC(=O)O**

ion formed              atom  proton affinity (eV)
CS(=O)(=[OH+])COC(=O)O  O     8.402
CS(=O)(=O)COC(O)=[OH+]  O     8.376

**CS(=O)COC(=O)O**

ion formed          atom  proton affinity (eV)
CS(=[OH+])COC(=O)O  O     9.244

**N#CCCOC(=O)O**

ion formed         atom  proton affinity (eV)
[NH+]#CCCOC(=O)O   N     8.276
N#CCCOC(O)=[OH+]   O     8.208
N#CCCOC(=O)[OH2+]  O     7.310
N#CCC[OH+]C(=O)O   O     7.242

**NCOC(=O)O**

ion formed      atom  proton affinity (eV)
[NH3+]COC(=O)O  N     9.018